# Geometry and vibrations of CS[C@H](C)CC(F)(F)F, C5H9F3S, computed (isolated molecules, Å, at the energy minimum)

18
CS[C@H](C)CC(F)(F)F C5H9F3S
C 0.603 0.091 0.084
C -1.192 0.716 -1.628
H 0.083 -2.568 2.658
H 2.590 0.924 0.118
H 0.398 -2.714 0.922
C -0.050 -2.088 1.691
H -1.117 1.367 0.380
H -1.517 -0.329 0.141
H 0.890 -0.731 -0.574
H -1.117 -1.978 1.506
H 1.534 1.648 -1.101
H 1.327 2.059 0.602
C 1.574 1.252 -0.089
S 0.791 -0.500 1.790
F -0.608 1.813 -2.128
F -0.825 -0.311 -2.408
C -0.852 0.471 -0.181
F -2.512 0.877 -1.783

Frequencies (harmonic, cm-1): 19, 72, 94, 155, 170, 188, 238, 293, 297, 371, 382, 441, 543, 555, 647, 732, 762, 849, 882, 930, 969, 977, 1049, 1062, 1149, 1168, 1200, 1262, 1290, 1314, 1359, 1372, 1408, 1423, 1473, 1479, 1492, 1506, 1508, 3043, 3046, 3060, 3076, 3124, 3129, 3131, 3144, 3148
Zero-point energy: 365 kJ/mol
Entropy at 298.15 K (vibrations below 60 cm^-1 counted as 60): 423.9 J/(mol K)
Rotational constants (GHz): 2.313, 0.758, 0.656